Distorted molecules: calculated positions (Å), displacements from the relaxed shape (Å), forces (eV/Å, ±0.009) and work on the way back, half of force times distance (eV); atoms in the order of the SMILES, hydrogens last

## NCOS(=O)(=O)O

atom  x (Å)   y (Å)   z (Å)   dx (Å)  dy (Å)  dz (Å)  Fx (eV/Å)  Fy (eV/Å)  Fz (eV/Å)  work (eV)
N1    0.215   0.344   -1.374  0.012   0.014   -0.011  0.245      -0.483     -0.593     -0.001
C2    0.971   0.538   -0.193  -0.041  0.020   -0.012  3.268      -0.366     0.931      0.076
O3    0.037   0.721   1.038   -0.151  0.068   0.044   4.858      2.592      -3.282     0.351
S4    -0.688  -0.540  1.337   0.045   0.055   0.015   0.163      -1.548     -4.305     0.071
O5    0.149   -1.635  1.142   0.148   0.133   0.145   0.927      -1.921     -0.960     0.129
O6    -1.256  -0.316  2.509   0.016   0.068   -0.095  -3.956     0.778      8.183      0.394
O7    -1.837  -0.411  0.307   0.046   -0.013  0.020   0.027      -0.755     -1.871     0.013
H8    0.631   -0.476  -1.865  0.072   -0.063  0.082   -0.846     1.476      -0.034     0.078
H9    0.141   1.232   -1.890  0.030   0.060   0.021   0.043      -1.216     -0.074     0.037
H10   1.629   1.465   -0.253  0.054   0.020   -0.060  -1.341     -0.959     0.650      0.065
H11   1.812   -0.404  -0.122  0.143   -0.070  -0.082  -2.864     2.525      0.672      0.321
H12   -1.389  -0.261  -0.578  0.040   -0.031  -0.005  -0.525     -0.123     0.686      0.010

Sum of the work: 1.544 eV. Energy above the relaxed shape: 1.605 eV

## C=C/C=C(\CN)C(=O)C(F)(F)F

atom  x (Å)   y (Å)   z (Å)   dx (Å)  dy (Å)  dz (Å)  Fx (eV/Å)  Fy (eV/Å)  Fz (eV/Å)  work (eV)
C1    1.296   -2.975  -0.111  -0.010  0.011   -0.030  0.325      -0.201     0.272      0.007
C2    1.317   -1.643  -0.232  0.020   0.008   -0.015  -1.696     -0.653     0.678      0.025
C3    0.150   -0.879  0.228   -0.029  -0.029  -0.009  1.945      0.375      -0.572     0.031
C4    0.094   0.455   0.158   0.020   -0.040  0.016   -1.374     1.498      -0.141     0.045
C5    1.092   1.388   -0.467  -0.019  -0.010  0.012   1.365      0.229      0.619      0.010
N6    0.766   1.896   -1.778  0.007   -0.011  0.023   -0.797     0.447      -0.557     0.012
C7    -1.141  1.192   0.590   -0.010  -0.014  -0.015  0.720      -0.579     0.757      0.005
O8    -1.271  2.384   0.515   -0.002  -0.019  0.029   0.088      0.599      -0.374     0.011
C9    -2.286  0.440   1.279   0.007   0.018   0.010   -1.038     -1.114     0.464      0.011
F10   -3.288  1.247   1.625   -0.028  0.008   -0.012  0.843      -0.339     0.168      0.014
F11   -2.828  -0.450  0.406   -0.018  0.024   -0.013  0.488      0.121      0.654      0.007
F12   -1.862  -0.249  2.405   0.012   -0.009  0.051   -0.619     0.918      -1.530     0.047
H13   0.487   -3.487  0.403   0.011   0.018   0.026   0.076      0.070      -0.261     0.002
H14   2.143   -3.558  -0.438  0.004   0.021   -0.013  -0.042     -0.167     -0.027     0.002
H15   2.152   -1.172  -0.676  0.011   -0.012  0.006   0.553      0.533      -0.375     0.001
H16   -0.650  -1.398  0.671   -0.019  0.019   -0.008  -0.718     -0.800     0.324      0.002
H17   1.261   2.284   0.187   -0.003  0.028   0.014   -0.196     -0.956     -0.431     0.016
H18   2.063   0.861   -0.555  0.000   -0.017  -0.006  -0.462     0.390      0.171      0.004
H19   -0.048  2.518   -1.745  0.000   0.006   -0.019  0.462      -0.319     0.124      0.002
H20   0.518   1.148   -2.413  0.012   0.003   0.003   0.075      -0.054     0.035      0.000

Sum of the work: 0.254 eV. Energy above the relaxed shape: 0.257 eV

## [N-]=[N+]=NC(=O)c1cccc(CCO)c1

atom  x (Å)   y (Å)   z (Å)   dx (Å)  dy (Å)  dz (Å)  Fx (eV/Å)  Fy (eV/Å)  Fz (eV/Å)  work (eV)
N1    -0.891  -5.622  -1.838  -0.003  -0.075  0.039   -1.967     10.122     3.091      0.316
N2    -1.138  -4.379  -1.459  -0.070  0.125   0.042   2.653      -18.387    -5.896     1.366
N3    -1.435  -3.323  -1.136  -0.061  0.037   -0.032  -1.488     6.257      1.642      -0.135
C4    -0.281  -2.676  -0.718  -0.052  -0.043  -0.054  5.956      1.144      3.156      0.265
O5    0.875   -3.253  -0.645  -0.014  -0.163  0.039   -4.641     2.158      -0.769     0.158
C6    -0.478  -1.265  -0.106  0.092   0.008   0.079   -1.026     -3.268     -1.794     0.131
C7    -1.759  -0.785  -0.143  0.119   0.004   0.061   -5.678     1.088      -1.219     0.373
C8    -2.120  0.526   0.249   0.015   0.033   -0.013  -2.148     -3.620     -2.363     0.060
C9    -1.132  1.347   0.578   -0.037  0.065   -0.166  1.481      0.011      0.838      0.097
C10   0.133   0.994   0.731   -0.086  0.186   -0.036  5.259      -7.775     -0.132     0.947
C11   1.364   1.682   1.280   0.015   -0.004  0.054   -0.042     -3.420     -2.620     0.064
C12   2.016   2.264   0.101   -0.009  -0.120  0.051   2.269      2.188      -1.841     0.188
O13   1.194   3.184   -0.599  0.049   -0.072  0.038   -2.475     -0.866     -1.598     0.060
C14   0.532   -0.545  0.390   0.064   -0.068  0.097   -9.737     8.136      0.688      0.555
H15   -2.725  -1.330  -0.619  -0.048  0.082   -0.042  2.875      0.626      1.222      0.069
H16   -3.160  0.888   0.104   -0.015  0.010   -0.150  0.900      -0.449     0.385      0.038
H17   -1.358  2.182   1.039   -0.056  -0.097  -0.075  -1.271     4.751      1.501      0.251
H18   2.109   1.013   1.753   0.014   -0.077  -0.002  -0.897     0.077      -0.004     0.009
H19   0.953   2.312   1.919   -0.023  -0.133  0.005   -0.755     3.662      3.058      0.227
H20   2.489   1.550   -0.648  0.047   -0.087  -0.015  -0.777     0.273      1.213      0.039
H21   2.845   2.949   0.407   0.003   -0.058  0.001   -0.349     -0.729     -0.042     -0.021
H22   0.410   2.723   -1.092  -0.028  -0.003  -0.079  2.363      0.983      1.578      0.097
H23   1.391   -0.844  0.331   -0.080  0.038   0.039   9.497      -2.962     -0.092     0.438

Sum of the work: 5.593 eV. Energy above the relaxed shape: 5.874 eV

## C[S@@](=O)[C@@H]1C(=O)OC[C@@H]1CC(=O)O

atom  x (Å)   y (Å)   z (Å)   dx (Å)  dy (Å)  dz (Å)  Fx (eV/Å)  Fy (eV/Å)  Fz (eV/Å)  work (eV)
C1    1.652   -1.584  -2.117  0.068   0.005   -0.092  -0.566     -2.275     2.982      0.162
S2    0.121   -1.299  -0.950  -0.074  -0.045  -0.004  2.310      4.346      -3.336     0.177
O3    0.201   -2.184  0.139   -0.029  0.068   -0.014  -0.028     -3.745     3.404      0.151
C4    0.832   0.324   -0.152  0.054   0.002   0.082   -2.729     1.246      -4.708     0.265
C5    2.136   0.109   0.523   0.041   -0.026  0.018   -10.083    1.110      0.029      0.221
O6    3.116   0.064   0.032   -0.072  0.024   0.008   11.589     -0.884     -5.501     0.450
O7    1.922   0.127   1.743   0.051   0.028   -0.088  -1.661     -0.450     7.777      0.391
C8    0.488   0.179   2.131   0.024   0.008   0.019   -0.207     -0.222     -1.133     0.014
C9    -0.169  0.840   0.901   -0.002  0.037   0.029   -0.344     -1.862     -0.033     0.035
C10   -1.711  0.420   0.731   -0.070  -0.053  0.000   2.615      0.896      1.238      0.115
C11   -2.257  1.111   -0.465  -0.003  -0.001  0.019   -1.527     -2.441     2.395      -0.026
O12   -1.742  1.794   -1.240  -0.070  -0.020  0.030   3.086      3.023      -2.877     0.181
O13   -3.520  0.804   -0.580  0.038   -0.005  0.018   -3.056     0.030      -1.193     0.069
H14   1.432   -2.612  -2.489  0.081   -0.076  0.017   0.106      0.921      -0.178     0.032
H15   1.656   -0.820  -2.846  0.003   -0.022  -0.078  0.264      0.661      -0.729     -0.022
H16   2.561   -1.694  -1.428  0.062   -0.036  0.014   -1.238     0.657      -1.168     0.058
H17   0.919   1.051   -1.094  0.036   0.031   -0.033  -0.029     -1.454     2.081      0.057
H18   0.040   -0.840  2.209   -0.056  0.001   -0.067  0.929      0.622      0.309      0.036
H19   0.376   0.772   3.035   0.034   0.000   0.026   0.361      -0.263     0.037      -0.007
H20   -0.054  1.903   0.963   -0.001  0.017   0.035   -0.257     0.642      -0.024     -0.005
H21   -2.228  0.807   1.640   -0.035  -0.020  0.035   0.091      -0.529     -0.686     0.008
H22   -1.825  -0.678  0.643   -0.011  -0.074  -0.039  -0.066     0.672      0.185      0.028
H23   -3.856  1.279   -1.390  0.019   0.030   0.007   0.436      -0.701     1.128      0.002

Sum of the work: 2.394 eV. Energy above the relaxed shape: 2.319 eV

## N#CCCC(=O)/C=C(/O)C(F)(F)F

atom  x (Å)   y (Å)   z (Å)   dx (Å)  dy (Å)  dz (Å)  Fx (eV/Å)  Fy (eV/Å)  Fz (eV/Å)  work (eV)
N1    -4.707  1.800   -0.785  0.007   -0.024  -0.035  -0.250     0.149      -0.168     0.000
C2    -3.752  1.510   -0.207  -0.009  -0.007  -0.005  0.306      -0.418     0.512      0.001
C3    -2.520  1.089   0.485   -0.020  -0.028  0.030   0.426      2.649      -2.478     0.079
C4    -1.561  0.557   -0.544  -0.043  0.036   0.002   2.153      0.109      1.313      0.043
C5    -0.225  0.101   0.062   -0.004  -0.022  -0.066  -1.390     1.861      5.422      0.197
O6    -0.054  0.294   1.339   -0.004  -0.001  0.023   -0.311     -0.932     -4.545     0.051
C7    0.729   -0.491  -0.795  -0.050  -0.021  -0.019  2.973      -0.571     0.059      0.069
C8    2.007   -0.844  -0.448  0.008   0.067   -0.016  -1.696     -1.224     0.758      0.054
O9    2.830   -1.408  -1.320  0.028   0.017   0.058   -3.303     1.215      -2.549     0.110
C10   2.494   -0.949  0.967   -0.096  -0.063  -0.009  3.795      4.330      1.585      0.326
F11   1.900   -1.609  1.876   0.007   0.006   0.044   -1.148     -1.070     0.187      0.003
F12   2.696   0.377   1.484   -0.028  0.035   0.037   -0.745     -1.972     -1.027     0.043
F13   3.816   -1.381  0.941   -0.016  0.042   0.010   -1.091     -0.394     -0.271     0.001
H14   -2.079  1.979   0.934   -0.018  -0.004  -0.012  -0.069     -0.159     0.244      0.001
H15   -2.688  0.384   1.194   0.039   -0.011  -0.043  -0.718     -1.917     2.200      0.051
H16   -1.907  -0.283  -1.028  0.038   0.074   0.007   -1.239     -1.883     -1.163     0.097
H17   -1.315  1.246   -1.309  -0.021  0.012   0.034   0.038      0.981      -0.777     0.008
H18   0.586   -0.623  -1.831  0.065   -0.059  -0.010  -0.720     0.094      -1.043     0.021
H19   3.625   -1.683  -0.988  -0.010  0.016   -0.005  2.987      -0.845     1.742      0.026

Sum of the work: 1.179 eV. Energy above the relaxed shape: 1.208 eV